Bond dissociation enthalpies (calculated, gas phase, 298.15 K, ±2 kJ/mol):

CC(=O)NCC=CCC(F)(F)F

bond	radicals formed	bond dissociation enthalpy (kJ/mol)
C-C	methyl radical, [CH3] + O=[C]NCC=CCC(F)(F)F	370.7
C-N	acetyl radical, C[C]=O + [NH]CC=CCC(F)(F)F	403.9
C-N	CC([NH])=O + [CH2]C=CCC(F)(F)F	338.9
C-C	[CH2]NC(C)=O + [CH]=CCC(F)(F)F	398.2
C-C	[CH]=CCNC(C)=O + [CH2]C(F)(F)F	435.8
C-C	[CH2]C=CCNC(C)=O + F[C](F)F	363.3
C-F	CC(=O)NCC=CC[C](F)F + fluorine atom, [F]	536.3
C-H	[CH2]C(=O)NCC=CCC(F)(F)F + hydrogen atom, [H]	416.4
N-H	CC(=O)[N]CC=CCC(F)(F)F + hydrogen atom, [H]	453.6
C-H	CC(=O)N[CH]C=CCC(F)(F)F + hydrogen atom, [H]	334.0
C-H	CC(=O)NC[C]=CCC(F)(F)F + hydrogen atom, [H]	456.6
C-H	CC(=O)NCC=[C]CC(F)(F)F + hydrogen atom, [H]	457.2
C-H	CC(=O)NCC=C[CH]C(F)(F)F + hydrogen atom, [H]	370.5

CC(=O)NCC=CCC(N)=O

bond	radicals formed	bond dissociation enthalpy (kJ/mol)
C-C	methyl radical, [CH3] + NC(=O)CC=CCN[C]=O	374.8
C-N	acetyl radical, C[C]=O + [NH]CC=CCC(N)=O	415.3
C-N	CC([NH])=O + [CH2]C=CCC(N)=O	352.1
C-C	[CH2]NC(C)=O + [CH]=CCC(N)=O	412.9
C-C	[CH]=CCNC(C)=O + [CH2]C(N)=O	425.0
C-C	[CH2]C=CCNC(C)=O + N[C]=O	320.8
C-N	CC(=O)NCC=CC[C]=O + amino radical, [NH2]	428.5
C-H	[CH2]C(=O)NCC=CCC(N)=O + hydrogen atom, [H]	412.5
N-H	CC(=O)[N]CC=CCC(N)=O + hydrogen atom, [H]	456.6
C-H	CC(=O)N[CH]C=CCC(N)=O + hydrogen atom, [H]	334.7
C-H	CC(=O)NC[C]=CCC(N)=O + hydrogen atom, [H]	455.3
C-H	CC(=O)NCC=[C]CC(N)=O + hydrogen atom, [H]	454.4
C-H	CC(=O)NCC=C[CH]C(N)=O + hydrogen atom, [H]	356.0
N-H	CC(=O)NCC=CCC([NH])=O + hydrogen atom, [H]	482.1